Tautomers (computed, isolated molecules, 298.15 K, ±0.3 kcal/mol)

tautomer A: tautomer B | ΔH (A to B) (kcal/mol) | ΔG (A to B) (kcal/mol)
NC=CC=CO: N=CCCC=O | -4.0 | -5.2
NC=CC=CO: N=CCC=CO | 6.1 | 4.7
NC=CC=CO: NC=CCC=O | -3.3 | -3.9